Calculated isomers (gas phase, 298.15 K, ±1 kJ/mol)

**C10H11NO2**

isomer: relative enthalpy (kJ/mol)
- CC(=O)O/N=C/Cc1ccccc1: 0.0
- CC(=O)O/N=C\Cc1ccccc1: 2.1

**C14H17FN6O2**

- C[C@H](C(N)=O)c1nc2cnnc(C[C@H]3C[C@@H]4[C@H](N3)N[C@@H]4F)c2o1: 0.0
- C[C@H](C(N)=O)c1nc2cnnc(C[C@@H]3C[C@H]4[C@H](N3)N[C@@H]4F)c2o1: 136.8

**C11H13NO**

- CC(=O)NC/C=C/c1ccccc1: 0.0
- CC(=O)NC/C=C\c1ccccc1: 7.7

**C15H25N3O3S**

- CO[C@H](O[C@H]1CC[C@H]2OCCCC[C@@H]2SC1)n1ccnc1N: 0.0
- CO[C@H](O[C@H]1CC[C@@H]2OCCCC[C@H]2SC1)n1ccnc1N: 0.2
- CO[C@H](O[C@H]1CC[C@H]2OCCCC[C@H]2SC1)n1ccnc1N: 2.1
- CO[C@H](O[C@H]1CC[C@@H]2OCCCC[C@@H]2SC1)n1ccnc1N: 2.2

**C6H9BO3**

- C=C/C=C/C(=O)CB(O)O: 0.0
- C=C/C=C\C(=O)CB(O)O: 9.2

**C10H15NO2**

- C=C(C)/C=C\OCC(=C)NC(C)=O: 0.0
- C=C(C)/C=C/OCC(=C)NC(C)=O: 1.4